**Conformers (computed, gas phase, atoms numbered as in the SMILES, hydrogens last, machine-learned potential, ±0.1 kcal/mol)**

**CC#C/N=C/C=C\CF**

conformer: shape | ΔE (kcal/mol)
1: N4-C5-C6-C7 -1°; C6-C7-C8-F9 -179° | 0.00
2: N4-C5-C6-C7 -178°; C6-C7-C8-F9 -130° | 0.34
3: N4-C5-C6-C7 179°; C6-C7-C8-F9 -1° | 0.50

17
CC#C/N=C/C=C\CF conformer 1, 0.00 kcal/mol
C 1.1709 -0.5932 -3.8526
C 0.7675 -0.4264 -2.4602
C 0.4310 -0.2998 -1.3058
N 0.0226 -0.0425 -0.0497
C 0.0893 -0.9846 0.8279
C -0.3383 -0.7767 2.1989
C -0.8159 0.3764 2.6948
C -0.9971 1.6564 1.9524
F -1.4886 2.6105 2.8352
H 1.9446 -1.3526 -3.9485
H 1.5534 0.3411 -4.2594
H 0.3199 -0.8998 -4.4587
H 0.4702 -1.9704 0.5606
H -0.2574 -1.6294 2.8584
H -1.1089 0.4158 3.7362
H -0.0584 2.0224 1.5394
H -1.7050 1.5526 1.1313

17
CC#C/N=C/C=C\CF conformer 2, 0.34 kcal/mol
C -3.9753 1.1213 -1.3184
C -2.8479 0.3915 -0.7484
C -1.9114 -0.2132 -0.2798
N -0.9485 -0.9784 0.2663
C 0.2578 -0.5277 0.2867
C 1.3089 -1.3485 0.8540
C 2.5978 -0.9953 0.9746
C 3.1983 0.3130 0.5910
F 4.3213 0.0837 -0.1949
H -4.3786 0.5857 -2.1763
H -4.7730 1.2251 -0.5849
H -3.6793 2.1159 -1.6458
H 0.4951 0.4520 -0.1246
H 0.9867 -2.3226 1.1972
H 3.2935 -1.7039 1.4060
H 2.5217 0.9452 0.0221
H 3.5330 0.8563 1.4752

17
CC#C/N=C/C=C\CF conformer 3, 0.50 kcal/mol
C 2.9844 0.7375 -3.1089
C 2.0197 0.1033 -2.2165
C 1.2176 -0.4146 -1.4744
N 0.3489 -1.1037 -0.7113
C -0.3075 -0.4686 0.1985
C -1.2438 -1.2262 1.0109
C -2.0172 -0.7803 2.0117
C -2.1532 0.5859 2.5881
F -1.3360 1.5237 1.9869
H 3.6700 1.3732 -2.5512
H 2.4735 1.3596 -3.8422
H 3.5678 -0.0083 -3.6454
H -0.1774 0.5958 0.3615
H -1.2992 -2.2753 0.7505
H -2.6594 -1.5019 2.5049
H -3.1831 0.9331 2.4857
H -1.9050 0.5669 3.6510

**CC#C/N=C/C=C/CN**

1: N4-C5-C6-C7 -180°; C6-C7-C8-N9 0°; C7-C8-N9-H18 60° | 0.00
2: N4-C5-C6-C7 180°; C6-C7-C8-N9 -126°; C7-C8-N9-H18 -173° | 0.20
3: N4-C5-C6-C7 -180°; C6-C7-C8-N9 -126°; C7-C8-N9-H18 -62° | 1.88
4: N4-C5-C6-C7 -179°; C6-C7-C8-N9 -126°; C7-C8-N9-H18 -63° | 1.89
5: N4-C5-C6-C7 0°; C6-C7-C8-N9 0°; C7-C8-N9-H18 59° | 2.66

19
CC#C/N=C/C=C/CN conformer 1, 0.00 kcal/mol
C -2.4144 3.5922 2.6460
C -1.6098 2.7547 1.7628
C -0.9424 2.0568 1.0349
N -0.1522 1.3837 0.1770
C -0.1837 0.0975 0.1941
C 0.6464 -0.6717 -0.7069
C 0.6312 -2.0108 -0.7108
C 1.4534 -2.8928 -1.6052
N 2.3462 -2.2500 -2.5509
H -2.5918 4.5690 2.2001
H -1.9027 3.7437 3.5953
H -3.3776 3.1300 2.8542
H -0.8322 -0.4481 0.8826
H 1.2815 -0.1071 -1.3774
H -0.0257 -2.5246 -0.0142
H 2.0448 -3.5630 -0.9770
H 0.7756 -3.5439 -2.1624
H 3.0226 -1.6735 -2.0689
H 1.8309 -1.6420 -3.1732

19
CC#C/N=C/C=C/CN conformer 2, 0.20 kcal/mol
C 3.7314 3.5691 0.2214
C 2.8140 2.4900 -0.1296
C 2.0532 1.5954 -0.4184
N 1.2565 0.6012 -0.8532
C 0.3882 0.1093 -0.0405
C -0.4938 -0.9571 -0.4639
C -1.4042 -1.4940 0.3596
C -2.3382 -2.5942 -0.0222
N -3.7136 -2.1901 0.2670
H 3.5727 4.4300 -0.4264
H 3.5919 3.8887 1.2521
H 4.7645 3.2470 0.1008
H 0.2883 0.4785 0.9821
H -0.3813 -1.3031 -1.4842
H -1.5040 -1.1155 1.3718
H -2.1212 -3.4707 0.5918
H -2.1606 -2.8752 -1.0656
H -4.3484 -2.9620 0.1163
H -3.9955 -1.4474 -0.3589

19
CC#C/N=C/C=C/CN conformer 3, 1.88 kcal/mol
C -2.5899 3.5055 2.7890
C -2.1875 2.4022 1.9227
C -1.8423 1.4888 1.2094
N -1.5746 0.4357 0.4143
C -0.3551 0.2311 0.0585
C -0.0120 -0.8911 -0.7878
C 1.2485 -1.1293 -1.1711
C 1.6678 -2.2600 -2.0522
N 2.7220 -3.0417 -1.4006
H -2.3187 3.2960 3.8227
H -2.0965 4.4304 2.4951
H -3.6660 3.6635 2.7472
H 0.4528 0.8896 0.3846
H -0.8261 -1.5362 -1.0942
H 2.0347 -0.4596 -0.8317
H 1.9730 -1.8524 -3.0244
H 0.8147 -2.9141 -2.2280
H 3.5379 -2.4629 -1.2470
H 3.0174 -3.7957 -2.0064

19
CC#C/N=C/C=C/CN conformer 4, 1.89 kcal/mol
C -1.5759 -1.8637 -4.5612
C -1.0304 -1.0624 -3.4705
C -0.5840 -0.3996 -2.5631
N -0.0485 0.4160 -1.6349
C -0.1426 0.0781 -0.3969
C 0.4236 0.9105 0.6417
C 0.3475 0.5749 1.9355
C 0.9001 1.3905 3.0577
N 1.7895 0.5708 3.8845
H -0.8774 -1.9073 -5.3951
H -2.5041 -1.4262 -4.9257
H -1.7861 -2.8812 -4.2372
H -0.6432 -0.8436 -0.0931
H 0.9200 1.8187 0.3229
H -0.1530 -0.3505 2.2085
H 1.4772 2.2192 2.6495
H 0.0638 1.8217 3.6228
H 1.2687 -0.1885 4.3050
H 2.1547 1.1225 4.6495

**CC#C/N=C/C=C\CN**

1: N4-C5-C6-C7 -180°; C6-C7-C8-N9 -125°; C7-C8-N9-H18 -175° | 0.00
2: N4-C5-C6-C7 -179°; C6-C7-C8-N9 -61°; C7-C8-N9-H18 -55° | 1.17
3: N4-C5-C6-C7 21°; C6-C7-C8-N9 -81°; C7-C8-N9-H18 64° | 1.30
4: N4-C5-C6-C7 -178°; C6-C7-C8-N9 -135°; C7-C8-N9-H18 -180° | 1.38

19
CC#C/N=C/C=C\CN conformer 1, 0.00 kcal/mol
C -4.6456 0.3626 -0.8516
C -3.2360 0.7246 -0.7468
C -2.0671 1.0233 -0.6599
N -0.8015 1.4749 -0.5839
C 0.1340 0.6369 -0.2955
C 1.5008 1.1029 -0.1888
C 2.5662 0.3389 0.1022
C 2.5828 -1.1324 0.3701
N 3.2131 -1.3689 1.6694
H -4.9146 0.1801 -1.8909
H -5.2788 1.1654 -0.4781
H -4.8645 -0.5394 -0.2833
H -0.0926 -0.4142 -0.1230
H 1.6319 2.1638 -0.3572
H 3.5350 0.8178 0.1795
H 1.5834 -1.5640 0.2780
H 3.2080 -1.6108 -0.3865
H 3.3166 -2.3600 1.8374
H 2.6288 -1.0014 2.4089

19
CC#C/N=C/C=C\CN conformer 2, 1.17 kcal/mol
C -3.8749 2.1730 1.0435
C -2.5437 1.5979 1.2066
C -1.4370 1.1246 1.3266
N -0.2108 0.6308 1.5805
C 0.4565 0.1203 0.6026
C 1.7859 -0.4023 0.8484
C 2.5699 -0.9378 -0.1009
C 2.1834 -1.1072 -1.5468
N 1.0107 -1.9804 -1.6742
H -4.4343 1.6526 0.2681
H -4.4412 2.1166 1.9714
H -3.8015 3.2215 0.7577
H 0.0467 0.0620 -0.4037
H 2.1369 -0.3273 1.8693
H 3.5539 -1.2845 0.1876
H 1.9205 -0.1384 -1.9761
H 3.0546 -1.4705 -2.0981
H 1.1888 -2.8636 -1.2133
H 0.8354 -2.1872 -2.6490

19
CC#C/N=C/C=C\CN conformer 3, 1.30 kcal/mol
C 3.9302 0.7797 1.5588
C 2.6262 0.3858 1.0356
C 1.5475 0.0626 0.5954
N 0.2983 -0.1848 0.1574
C 0.0940 -1.2322 -0.5663
C -1.2133 -1.5695 -1.1066
C -2.2442 -0.7246 -1.2908
C -2.2687 0.7444 -0.9664
N -2.5336 1.0537 0.4390
H 4.0349 0.4669 2.5966
H 4.0468 1.8614 1.5215
H 4.7377 0.3278 0.9860
H 0.9132 -1.9180 -0.7869
H -1.3301 -2.6015 -1.4121
H -3.1528 -1.1481 -1.7054
H -1.3098 1.1925 -1.2200
H -3.0327 1.2298 -1.5720
H -1.7661 0.6861 0.9886
H -3.3774 0.5880 0.7476

19
CC#C/N=C/C=C\CN conformer 4, 1.38 kcal/mol
C -0.8680 -3.0861 3.5906
C -0.6206 -2.5732 2.2471
C -0.4182 -2.1483 1.1330
N -0.2031 -1.7949 -0.1477
C 0.0221 -0.5543 -0.4134
C 0.2547 -0.1468 -1.7829
C 0.5374 1.1040 -2.1781
C 0.6948 2.3171 -1.3153
N -0.0196 3.4432 -1.9198
H -0.3491 -4.0307 3.7439
H -1.9325 -3.2616 3.7394
H -0.5320 -2.3835 4.3507
H 0.0386 0.1914 0.3804
H 0.1909 -0.9418 -2.5141
H 0.6908 1.2738 -3.2388
H 1.7678 2.5076 -1.1814
H 0.2761 2.1488 -0.3255
H 0.0870 4.2695 -1.3466
H 0.3830 3.6658 -2.8214

**CC#C/N=C\C=C\CN**

1: N4-C5-C6-C7 180°; C6-C7-C8-N9 0°; C7-C8-N9-H18 -59° | 0.00
2: N4-C5-C6-C7 180°; C6-C7-C8-N9 125°; C7-C8-N9-H18 174° | 0.37
3: N4-C5-C6-C7 -180°; C6-C7-C8-N9 -126°; C7-C8-N9-H18 -64° | 2.01
4: N4-C5-C6-C7 6°; C6-C7-C8-N9 6°; C7-C8-N9-H18 70° | 3.36
5: N4-C5-C6-C7 -7°; C6-C7-C8-N9 -129°; C7-C8-N9-H18 66° | 3.61

19
CC#C/N=C\C=C\CN conformer 1, 0.00 kcal/mol
C -2.9938 -2.0409 1.5267
C -2.4937 -0.7142 1.1792
C -2.0837 0.3868 0.8908
N -1.7510 1.6640 0.6202
C -0.6077 1.9247 0.0871
C 0.4177 0.9646 -0.2763
C 1.5737 1.3528 -0.8305
C 2.6944 0.4427 -1.2413
N 2.5183 -0.9815 -1.0288
H -2.3095 -2.8228 1.2026
H -3.9606 -2.2193 1.0587
H -3.1242 -2.1290 2.6042
H -0.4009 2.9735 -0.1061
H 0.2093 -0.0798 -0.0810
H 1.7362 2.4130 -1.0070
H 3.6013 0.7577 -0.7198
H 2.9002 0.6088 -2.3013
H 2.3666 -1.1808 -0.0491
H 1.7072 -1.3202 -1.5284

19
CC#C/N=C\C=C\CN conformer 2, 0.37 kcal/mol
C -2.5740 2.5527 -2.0977
C -1.4550 2.4635 -1.1650
C -0.5282 2.3881 -0.3911
N 0.5116 2.4435 0.4638
C 0.9946 1.3527 0.9504
C 0.5363 0.0033 0.6760
C 1.1201 -1.0645 1.2368
C 0.6995 -2.4754 0.9891
N 1.8510 -3.2552 0.5377
H -2.9773 1.5690 -2.3311
H -2.2585 3.0205 -3.0291
H -3.3753 3.1574 -1.6761
H 1.8326 1.4643 1.6319
H -0.2996 -0.1120 -0.0039
H 1.9682 -0.9297 1.9009
H 0.3572 -2.9132 1.9291
H -0.1494 -2.4828 0.2975
H 1.6090 -4.2334 0.4634
H 2.1371 -2.9488 -0.3826

19
CC#C/N=C\C=C\CN conformer 3, 2.01 kcal/mol
C 3.7388 2.0224 0.2035
C 3.0199 0.7745 0.4401
C 2.4193 -0.2571 0.6361
N 1.8702 -1.4562 0.9108
C 0.6281 -1.6651 0.6406
C -0.3013 -0.7251 0.0418
C -1.5772 -1.0574 -0.1909
C -2.5850 -0.1582 -0.8281
N -3.7656 -0.0348 0.0301
H 4.7136 2.0101 0.6876
H 3.8926 2.1784 -0.8632
H 3.1774 2.8721 0.5883
H 0.2455 -2.6509 0.8891
H 0.0747 0.2585 -0.2124
H -1.9196 -2.0511 0.0868
H -2.1510 0.8321 -0.9592
H -2.8170 -0.5487 -1.8273
H -4.2250 -0.9319 0.1221
H -4.4384 0.5884 -0.3959

19
CC#C/N=C\C=C\CN conformer 4, 3.36 kcal/mol
C 1.4976 3.3612 0.0271
C 0.2544 2.6422 -0.2314
C -0.7577 2.0092 -0.4397
N -1.9569 1.4817 -0.7181
C -2.2100 0.2209 -0.6296
C -1.3635 -0.9023 -0.2436
C -0.1079 -0.8443 0.2264
C 0.6984 -2.0487 0.5996
N 0.0319 -3.3009 0.2727
H 2.1987 2.7560 0.6004
H 1.3056 4.2787 0.5811
H 1.9770 3.6346 -0.9118
H -3.2276 -0.0451 -0.8978
H -1.8295 -1.8759 -0.3320
H 0.3812 0.1116 0.3534
H 0.8671 -2.0253 1.6791
H 1.6885 -1.9421 0.1382
H 0.0053 -3.4313 -0.7301
H 0.5474 -4.0802 0.6561

**CC#C/N=C/C=C/F**

conformer: shape; ΔE (kcal/mol)
1: N4-C5-C6-C7 180°; 0.00
2: N4-C5-C6-C7 0°; 2.08

14
CC#C/N=C/C=C/F conformer 1, 0.00 kcal/mol
C 1.4558 -0.5023 3.3354
C 0.7921 -0.5933 2.0392
C 0.2463 -0.6616 0.9626
N -0.3876 -0.8551 -0.2097
C -0.4614 0.1288 -1.0341
C -1.1321 -0.0326 -2.3032
C -1.2074 0.9886 -3.1552
F -1.8196 0.8738 -4.3333
H 2.5374 -0.4913 3.2099
H 1.1700 0.4106 3.8549
H 1.1972 -1.3504 3.9665
H -0.0254 1.1023 -0.8023
H -1.5665 -0.9923 -2.5424
H -0.7988 1.9749 -2.9884

14
CC#C/N=C/C=C/F conformer 2, 2.08 kcal/mol
C -1.3618 1.9102 -2.7324
C -0.7841 1.2319 -1.5766
C -0.3074 0.6634 -0.6220
N 0.2472 0.1441 0.4878
C 0.3070 -1.1344 0.6082
C 0.8911 -1.7669 1.7824
C 1.3869 -1.0572 2.7942
F 1.9169 -1.6579 3.8606
H -1.6860 1.1975 -3.4880
H -0.6335 2.5805 -3.1860
H -2.2231 2.5058 -2.4341
H -0.0808 -1.7916 -0.1697
H 0.9191 -2.8458 1.8271
H 1.4084 0.0203 2.8487

**CC#C/N=C/C=C\F**

1: N4-C5-C6-C7 -180°; 0.00
2: N4-C5-C6-C7 1°; 4.28

14
CC#C/N=C/C=C\F conformer 1, 0.00 kcal/mol
C 2.1766 0.2249 2.9430
C 1.1322 0.3267 1.9293
C 0.2755 0.4045 1.0796
N -0.7410 0.5713 0.2131
C -0.6973 -0.0558 -0.9104
C -1.7774 0.1079 -1.8582
C -1.8199 -0.5018 -3.0423
F -0.8456 -1.3259 -3.4453
H 2.5195 -0.8030 3.0457
H 1.8146 0.5645 3.9115
H 3.0334 0.8381 2.6681
H 0.1322 -0.7097 -1.1736
H -2.5942 0.7605 -1.5892
H -2.6086 -0.4021 -3.7712

14
CC#C/N=C/C=C\F conformer 2, 4.28 kcal/mol
C 2.0048 1.1904 2.7536
C 1.1521 0.6271 1.7122
C 0.4496 0.1589 0.8463
N -0.3691 -0.4469 -0.0318
C -0.4364 0.0267 -1.2259
C -1.2879 -0.5451 -2.2546
C -2.1128 -1.5898 -2.1479
F -2.2773 -2.2856 -1.0327
H 1.5484 1.0703 3.7345
H 2.9688 0.6838 2.7681
H 2.1841 2.2506 2.5857
H 0.1560 0.8946 -1.5170
H -1.2618 -0.0766 -3.2274
H -2.7183 -1.9583 -2.9630